**Bonds broken and formed, computed (isolated molecules, 298.15 K, bond dissociation enthalpies in kcal/mol, machine-learned potential, ±0.4 kcal/mol)**

CC(=N)C(=O)O + methane, C -> ethane, CC + N=CC(=O)O: ΔH 9.8 kcal/mol
  broken: C-C in CC(=N)C(=O)O 94.1, C-H in methane, C 104.7
  formed: C-C in ethane, CC 90.0, C-H in N=CC(=O)O 99.0